**Conformers of C=C/C=C(\C=O)C(N)=O, calculated (gas phase, atoms numbered as in the SMILES, hydrogens last, from a machine-learned potential, ±0.1 kcal/mol)**

conformer,shape,relative energy (kcal/mol)
1,C1-C2-C3-C4 -180°; C3-C4-C5-O6 179°; C3-C4-C7-N8 180°; C4-C7-N8-H15 180°; hydrogen bond N8-H···O6 1.93 Å,0.00
2,C1-C2-C3-C4 -43°; C3-C4-C5-O6 168°; C3-C4-C7-N8 -173°; C4-C7-N8-H15 -1°; hydrogen bond N8-H···O6 1.94 Å,2.89
3,C1-C2-C3-C4 -179°; C3-C4-C5-O6 -11°; C3-C4-C7-N8 33°; C4-C7-N8-H15 23°,4.65
4,C1-C2-C3-C4 -179°; C3-C4-C5-O6 15°; C3-C4-C7-N8 -164°; C4-C7-N8-H15 172°,5.62